Tautomers, calculated (isolated molecules, 298.15 K, ±0.3 kcal/mol):

tautomer A: tautomer B, ΔH (A to B) (kcal/mol), ΔG (A to B) (kcal/mol), B at equilibrium (%)
- Oc1cnc(F)o1: O=C1CN=C(F)O1, -16.7, -16.4, >99
- CSCC(C)C=O: CSCC(C)=CO, 4.7, 5.4, <1
- N#CCOC(=O)NCN: N#CCOC(O)=NCN, 16.5, 17.4, <1